Isomers of C5H7BO4, calculated (isolated molecules, 298.15 K, ±0.5 kcal/mol)

isomer: enthalpy above the lowest of these (kcal/mol)
- O=C(O)/C=C/C=C/B(O)O: 0.0
- C=C(/C=C/B(O)O)C(=O)O: 3.2
- OCc1ccc(B(O)O)o1: 7.8
- O=C(O)CC=C=CB(O)O: 12.7
- C=CC(=O)CC(=O)B(O)O: 16.2
- CC(=O)OCC#CB(O)O: 21.9
- O=C(B(O)O)C(=O)C1CC1: 23.6
- C#CCOC(=O)CB(O)O: 26.9
- O=C=C(C[C@H]1CO1)B(O)O: 31.0
- COC(=O)[C@H]1C=C1B(O)O: 38.1
- O=C=C(CB(O)O)[C@H]1CO1: 40.9
- CC(=O)OC1=C[C@H]1B(O)O: 49.5